## Reaction enthalpies from bond strengths (computed, gas phase, 298.15 K, bond dissociation enthalpies in kcal/mol, ±0.5 kcal/mol)

C=CCSC=COC(C)=O + O -> CO + C=CCSC=COC=O: ΔH 22.5 kcal/mol
  broken: C-C in C=CCSC=COC(C)=O 95.8, O-H in O 118.6
  formed: C-O in CO 91.8, C-H in C=CCSC=COC=O 100.1